Conformers, calculated (gas phase, atoms numbered as in the SMILES, hydrogens last, ±0.4 kJ/mol):

C1C[C@@H]2CSC[C@]23CNCC[C@@H]3CN1:

conformer: shape, relative energy (kJ/mol)
1: C6 on C7 axial; C3 on C7 equatorial; C13 on C12 axial, 0.0
2: C6 on C7 axial; C3 on C7 equatorial; C13 on C12 axial, 3.9
3: differs in other angles, 19.0
4: differs in other angles, 28.4

C1C[C@@H]2CSC[C@@H]2N1:

1: differs in other angles, 0.0
2: differs in other angles, 4.5
3: differs in other angles, 8.4

C1C[C@@H]2CSC[C@@H]2NCO1:

1: differs in other angles, 0.0
2: differs in other angles, 7.4
3: differs in other angles, 13.0

C1C[C@@H]2CSCC[C@@H]2[C@@H](NC2CC2)CO1:

1: C8-C9-N10-C11 -157°; C9-N10-C11-C12 -102°; C2 on C3 axial; C9 on C8 equatorial, 0.0
2: C8-C9-N10-C11 -64°; C9-N10-C11-C12 -66°; C2 on C3 axial; C9 on C8 equatorial, 1.7
3: C8-C9-N10-C11 65°; C9-N10-C11-C12 164°; C2 on C3 axial; C9 on C8 equatorial, 5.7
4: C8-C9-N10-C11 77°; C9-N10-C11-C12 157°; C2 on C3 axial; C9 on C8 equatorial, 11.4
5: C8-C9-N10-C11 61°; C9-N10-C11-C12 -91°; C2 on C3 axial; C9 on C8 equatorial, 15.8

C1C[C@@H]2CSCC[C@@H]2[C@H](NC2CC2)CO1:

1: C8-C9-N10-C11 160°; C9-N10-C11-C12 102°; C2 on C3 axial; C9 on C8 equatorial, 0.0
2: C8-C9-N10-C11 148°; C9-N10-C11-C12 -89°, 6.3
3: C8-C9-N10-C11 144°; C9-N10-C11-C12 -92°; hydrogen bond N10-H···O15 2.22 Å, 12.2
4: C8-C9-N10-C11 -72°; C9-N10-C11-C12 103°; C2 on C3 axial; C9 on C8 equatorial, 16.2
5: C8-C9-N10-C11 114°; C9-N10-C11-C12 137°; hydrogen bond N10-H···O15 2.16 Å, 18.4

C1C[C@@H]2CSCC[C@H]2[C@H](NC2CC2)CO1:

1: C8-C9-N10-C11 56°; C9-N10-C11-C12 84°; C2 on C3 equatorial; C9 on C8 equatorial, 0.0
2: C8-C9-N10-C11 167°; C9-N10-C11-C12 96°; C2 on C3 equatorial; C9 on C8 equatorial, 5.2
3: C8-C9-N10-C11 -73°; C9-N10-C11-C12 101°; C2 on C3 equatorial; C9 on C8 equatorial, 7.5
4: C8-C9-N10-C11 159°; C9-N10-C11-C12 -85°; C2 on C3 equatorial; C9 on C8 equatorial, 10.7
5: C8-C9-N10-C11 -62°; C9-N10-C11-C12 -105°; C2 on C3 equatorial; C9 on C8 equatorial, 11.8